**Conformers, computed (gas phase, atoms numbered as in the SMILES, hydrogens last, ±0.4 kJ/mol)**

C[C@@H](c1ccc(C(F)(F)F)cc1)[C@@H]1CCSC[C@@H](C(F)F)CC1

conformer: shape | ΔE (kJ/mol)
1: C1-C2-C3-C4 -116°; C5-C6-C7-F8 57°; C1-C2-C13-C14 175°; C17-C18-C19-F20 180° | 0.0
2: C1-C2-C3-C4 24°; C5-C6-C7-F8 84°; C1-C2-C13-C14 64°; C17-C18-C19-F20 57° | 3.6
3: C1-C2-C3-C4 -144°; C5-C6-C7-F8 152°; C1-C2-C13-C14 -67°; C17-C18-C19-F20 58° | 3.7
4: C1-C2-C3-C4 22°; C5-C6-C7-F8 19°; C1-C2-C13-C14 68°; C17-C18-C19-F20 -56° | 8.7
5: C1-C2-C3-C4 -132°; C5-C6-C7-F8 135°; C1-C2-C13-C14 -64°; C17-C18-C19-F20 -57° | 11.0

C[C@@H](c1ccc(C(F)(F)F)cc1)[C@@H]1CCSC[C@H](C(F)F)CC1

1: C1-C2-C3-C4 63°; C5-C6-C7-F8 102°; C1-C2-C13-C14 -178°; C17-C18-C19-F20 -63° | 0.0
2: C1-C2-C3-C4 -158°; C5-C6-C7-F8 -28°; C1-C2-C13-C14 63°; C17-C18-C19-F20 -59° | 4.6
3: C1-C2-C3-C4 62°; C5-C6-C7-F8 -41°; C1-C2-C13-C14 -173°; C17-C18-C19-F20 -60° | 6.6
4: C1-C2-C3-C4 63°; C5-C6-C7-F8 138°; C1-C2-C13-C14 175°; C17-C18-C19-F20 175° | 9.3
5: C1-C2-C3-C4 -113°; C5-C6-C7-F8 -32°; C1-C2-C13-C14 177°; C17-C18-C19-F20 -60° | 10.6

C[C@@H](c1ccc(C(F)(F)F)cc1)[C@H]1CCSC[C@@H](C(F)F)CC1

1: C1-C2-C3-C4 60°; C5-C6-C7-F8 -67°; C1-C2-C13-C14 54°; C17-C18-C19-F20 -178° | 0.0
2: C1-C2-C3-C4 -119°; C5-C6-C7-F8 -42°; C1-C2-C13-C14 54°; C17-C18-C19-F20 -179° | 0.2
3: C1-C2-C3-C4 35°; C5-C6-C7-F8 151°; C1-C2-C13-C14 156°; C17-C18-C19-F20 -177° | 6.2
4: C1-C2-C3-C4 61°; C5-C6-C7-F8 -173°; C1-C2-C13-C14 63°; C17-C18-C19-F20 69° | 6.4
5: C1-C2-C3-C4 -133°; C5-C6-C7-F8 67°; C1-C2-C13-C14 171°; C17-C18-C19-F20 -57° | 6.9

C[C@@H](c1ccc(C(F)(F)F)cc1)c1nn[nH]n1

1: C1-C2-C3-C4 67°; C5-C6-C7-F8 75°; C1-C2-C13-N14 -49° | 0.0
2: C1-C2-C3-C4 67°; C5-C6-C7-F8 139°; C1-C2-C13-N14 -50° | 0.2